**Calculated tautomeric equilibria (gas phase, 298.15 K, ±2 kJ/mol)**

tautomer A	tautomer B	ΔH (A to B) (kJ/mol)	ΔG (A to B) (kJ/mol)
C=CC1=CC=CC(=C(C)C)N1	C=Cc1cccc(C(C)C)n1	-90.8	-85.5
CN=C(O)OCCc1ccccc1	CNC(=O)OCCc1ccccc1	-80.4	-81.8
O=C(O)CC=CC(O)=CC(F)(F)F	O=C(O)CC=CC(=O)CC(F)(F)F	-29.9	-30.6
O=C(O)C=CC=C(O)CC(F)(F)F	O=C(O)CC=CC(=O)CC(F)(F)F	-14.2	-15.1
O=C(O)C=CCC(=O)CC(F)(F)F	O=C(O)CC=CC(=O)CC(F)(F)F	-3.3	-4.1
O=C(O)C=CCC(O)=CC(F)(F)F	O=C(O)CC=CC(=O)CC(F)(F)F	-33.2	-38.1
C=C(O)c1cccc(CC)n1	CCc1cccc(C(C)=O)n1	-34.0	-37.2
C=C(O)C1=CC=CC(=CC)N1	CCc1cccc(C(C)=O)n1	-141.3	-141.8
CC=C1C=CC=C(C(C)=O)N1	CCc1cccc(C(C)=O)n1	-77.2	-75.8